Conformers (computed, gas phase, atoms numbered as in the SMILES, hydrogens last, machine-learned potential, ±0.1 kcal/mol)

C[C@@H]1CC[C@@](C)(/C=C/c2cscn2)N1

conformer,shape,energy above the lowest (kcal/mol)
1,C4-C5-C7-C8 125°; C7-C8-C9-C10 -177°,0.00
2,C4-C5-C7-C8 124°; C7-C8-C9-C10 -179°,0.22
3,C4-C5-C7-C8 -125°; C7-C8-C9-C10 -179°,0.75
4,C4-C5-C7-C8 -1°; C7-C8-C9-C10 178°,0.84

C[C@@H]1CC[C@](C)(/C=C/c2cscn2)N1

conformer,shape,energy above the lowest (kcal/mol)
1,C4-C5-C7-C8 -111°; C7-C8-C9-C10 -178°,0.00
2,C4-C5-C7-C8 -107°; C7-C8-C9-C10 -179°,0.92
3,C4-C5-C7-C8 -122°; C7-C8-C9-C10 -179°,1.05
4,C4-C5-C7-C8 121°; C7-C8-C9-C10 -179°,1.30
5,C4-C5-C7-C8 13°; C7-C8-C9-C10 179°,1.78